Conformers, computed (isolated molecules, atoms numbered as in the SMILES, hydrogens last, ±0.4 kJ/mol):

**C=C[C@@H]1CCC[C@H]2NC[C@H](C#N)[C@@]12C(C)=O**

| conformer | shape | relative energy (kJ/mol) |
| --- | --- | --- |
| 1 | C1-C2-C3-C4 -126°; C10-C13-C14-C15 34°; C2 on C3 equatorial; N8 on C7 axial; C10 on C13 equatorial; C14 on C13 axial | 0.0 |
| 2 | C1-C2-C3-C4 -110°; C10-C13-C14-C15 72°; C2 on C3 axial; N8 on C7 equatorial; C10 on C13 axial; C14 on C13 equatorial | 4.2 |
| 3 | C1-C2-C3-C4 11°; C10-C13-C14-C15 32°; C2 on C3 equatorial; N8 on C7 axial; C10 on C13 equatorial; C14 on C13 axial | 5.9 |
| 4 | C1-C2-C3-C4 106°; C10-C13-C14-C15 79°; C2 on C3 axial; N8 on C7 equatorial; C10 on C13 axial; C14 on C13 equatorial; hydrogen bond N8-H···O16 2.27 Å | 7.2 |
| 5 | C1-C2-C3-C4 -10°; C10-C13-C14-C15 72°; C2 on C3 axial; N8 on C7 equatorial; C10 on C13 axial; C14 on C13 equatorial | 12.4 |

**N[C@@H]1c2cnnnc2[C@@H]1NS(=O)(=O)c1nnn[nH]1**

| conformer | shape | relative energy (kJ/mol) |
| --- | --- | --- |
| 1 | H19-N1-C2-C3 53°; C8-C9-N10-S11 -18°; C9-N10-S11-O12 -157°; N10-S11-C14-N15 108°; hydrogen bond N18-H···N7 1.90 Å | 0.0 |
| 2 | H19-N1-C2-C3 -50°; C8-C9-N10-S11 149°; C9-N10-S11-O12 -39°; N10-S11-C14-N15 -32° | 1.1 |
| 3 | H19-N1-C2-C3 34°; C8-C9-N10-S11 -29°; C9-N10-S11-O12 -148°; N10-S11-C14-N15 113°; hydrogen bond N18-H···N7 1.94 Å | 3.3 |
| 4 | H19-N1-C2-C3 -37°; C8-C9-N10-S11 76°; C9-N10-S11-O12 157°; N10-S11-C14-N15 -95°; hydrogen bond N18-H···N7 2.19 Å | 9.9 |
| 5 | H19-N1-C2-C3 53°; C8-C9-N10-S11 176°; C9-N10-S11-O12 41°; N10-S11-C14-N15 -5° | 12.0 |

**N[C@@H]1c2cnnnc2[C@H]1NS(=O)(=O)c1nnn[nH]1**

| conformer | shape | relative energy (kJ/mol) |
| --- | --- | --- |
| 1 | H19-N1-C2-C3 56°; C8-C9-N10-S11 -168°; C9-N10-S11-O12 37°; N10-S11-C14-N15 55° | 0.0 |
| 2 | H19-N1-C2-C3 176°; C8-C9-N10-S11 176°; C9-N10-S11-O12 -178°; N10-S11-C14-N15 -58° | 1.5 |
| 3 | H19-N1-C2-C3 56°; C8-C9-N10-S11 -78°; C9-N10-S11-O12 -174°; N10-S11-C14-N15 51° | 8.1 |
| 4 | H19-N1-C2-C3 172°; C8-C9-N10-S11 163°; C9-N10-S11-O12 144°; N10-S11-C14-N15 62° | 11.2 |

**CC(C)(C)[C@@H]1CO[C@@]2(C(F)(F)F)OC[C@@H](CCO)[C@@H]2C1**

| conformer | shape | relative energy (kJ/mol) |
| --- | --- | --- |
| 1 | C1-C2-C5-C6 68°; O7-C8-C9-F10 50°; C14-C15-C16-C17 -74°; C15-C16-C17-O18 62°; C16-C17-O18-H40 -179°; C2 on C5 equatorial; C9 on C8 axial; O13 on C8 equatorial; C15 on C19 equatorial | 0.0 |
| 2 | C1-C2-C5-C6 67°; O7-C8-C9-F10 167°; C14-C15-C16-C17 -64°; C15-C16-C17-O18 -62°; C16-C17-O18-H40 179°; C2 on C5 equatorial; C9 on C8 axial; O13 on C8 equatorial; C15 on C19 equatorial | 1.5 |
| 3 | C1-C2-C5-C6 -173°; O7-C8-C9-F10 -72°; C14-C15-C16-C17 -64°; C15-C16-C17-O18 -59°; C16-C17-O18-H40 -66°; C2 on C5 equatorial; C9 on C8 axial; O13 on C8 equatorial; C15 on C19 equatorial | 3.4 |
| 4 | C1-C2-C5-C6 -55°; O7-C8-C9-F10 -71°; C14-C15-C16-C17 -66°; C15-C16-C17-O18 -178°; C16-C17-O18-H40 -66°; C2 on C5 equatorial; C9 on C8 axial; O13 on C8 equatorial; C15 on C19 equatorial | 4.2 |
| 5 | C1-C2-C5-C6 67°; O7-C8-C9-F10 -71°; C14-C15-C16-C17 70°; C15-C16-C17-O18 79°; C16-C17-O18-H40 178°; C2 on C5 equatorial; C9 on C8 axial; O13 on C8 equatorial; C15 on C19 equatorial | 4.3 |

**CC(C)(C)[C@@H]1CO[C@@]2(C(F)(F)F)OC[C@@H](CCO)[C@H]2C1**

| conformer | shape | relative energy (kJ/mol) |
| --- | --- | --- |
| 1 | C1-C2-C5-C6 71°; O7-C8-C9-F10 -60°; C14-C15-C16-C17 -70°; C15-C16-C17-O18 65°; C16-C17-O18-H40 -179° | 0.0 |
| 2 | C1-C2-C5-C6 -168°; O7-C8-C9-F10 61°; C14-C15-C16-C17 -163°; C15-C16-C17-O18 -64°; C16-C17-O18-H40 178° | 1.3 |
| 3 | C1-C2-C5-C6 -50°; O7-C8-C9-F10 -179°; C14-C15-C16-C17 -162°; C15-C16-C17-O18 -62°; C16-C17-O18-H40 -81° | 6.9 |
| 4 | C1-C2-C5-C6 -49°; O7-C8-C9-F10 178°; C14-C15-C16-C17 -177°; C15-C16-C17-O18 -178°; C16-C17-O18-H40 -64° | 10.4 |
| 5 | C1-C2-C5-C6 -167°; O7-C8-C9-F10 177°; C14-C15-C16-C17 -64°; C15-C16-C17-O18 -60°; C16-C17-O18-H40 -179° | 10.7 |

**CC(C)(C)[C@@H]1CO[C@]2(C(F)(F)F)OC[C@@H](CCO)[C@@H]2C1**

| conformer | shape | relative energy (kJ/mol) |
| --- | --- | --- |
| 1 | C1-C2-C5-C6 69°; O7-C8-C9-F10 68°; C14-C15-C16-C17 -67°; C15-C16-C17-O18 -61°; C16-C17-O18-H40 -179° | 0.0 |
| 2 | C1-C2-C5-C6 -58°; O7-C8-C9-F10 -174°; C14-C15-C16-C17 176°; C15-C16-C17-O18 59°; C16-C17-O18-H40 170° | 3.3 |
| 3 | C1-C2-C5-C6 178°; O7-C8-C9-F10 66°; C14-C15-C16-C17 -175°; C15-C16-C17-O18 59°; C16-C17-O18-H40 176° | 6.9 |
| 4 | C1-C2-C5-C6 -49°; O7-C8-C9-F10 -53°; C14-C15-C16-C17 -70°; C15-C16-C17-O18 65°; C16-C17-O18-H40 179° | 8.5 |
| 5 | C1-C2-C5-C6 -49°; O7-C8-C9-F10 67°; C14-C15-C16-C17 179°; C15-C16-C17-O18 58°; C16-C17-O18-H40 172° | 8.6 |